**Geometry (computed, gas phase, Å, at the energy minimum)**

14
C5H6BrClO
C -0.652 -0.607 0.939
C -0.515 0.917 0.833
H -0.006 -2.153 -0.460
C 0.287 -1.163 -0.122
H -1.690 -0.846 0.699
C 0.215 -0.101 -1.226
Cl -0.359 -1.197 2.577
C 0.225 1.217 -0.469
O -0.951 1.724 1.604
H 1.297 -1.217 0.283
H -0.180 2.078 -0.988
Br 2.044 1.706 0.042
H 1.020 -0.178 -1.952
H -0.735 -0.180 -1.760

Structure: O=C1[C@@H](Br)CC[C@H]1Cl